## Computed bond strengths (isolated molecules, 298.15 K, ±0.02 eV)

### CN(C)c1ccnc(O)c1

bond: radicals formed; bond dissociation enthalpy (eV)
- C-N: [CH3] + C[N]c1ccnc(O)c1; 3.268
- C-N: C[N]C + Oc1c[c]ccn1; 4.241
- C-O: CN(C)c1c[c]ncc1 + [OH]; 4.998
- C-H: [CH2]N(C)c1ccnc(O)c1 + [H]; 3.944
- C-H: CN(C)c1[c]cnc(O)c1 + [H]; 4.916
- C-H: CN(C)c1c[c]nc(O)c1 + [H]; 4.697
- O-H: CN(C)c1ccnc([O])c1 + [H]; 4.232
- C-H: CN(C)c1[c]c(O)ncc1 + [H]; 4.940

### COC(=O)c1ccnc(O)c1

- C-O: [CH3] + [O]C(=O)c1ccnc(O)c1; 3.851
- C-O: C[O] + O=[C]c1ccnc(O)c1; 4.402
- C-C: CO[C]=O + Oc1c[c]ccn1; 4.598
- C-O: COC(=O)c1c[c]ncc1 + [OH]; 4.994
- C-H: [CH2]OC(=O)c1ccnc(O)c1 + [H]; 4.312
- C-H: COC(=O)c1[c]cnc(O)c1 + [H]; 5.028
- C-H: COC(=O)c1c[c]nc(O)c1 + [H]; 4.730
- O-H: COC(=O)c1ccnc([O])c1 + [H]; 4.230
- C-H: COC(=O)c1[c]c(O)ncc1 + [H]; 5.026

### COc1ccnc(O)c1

- C-O: [CH3] + [O]c1ccnc(O)c1; 3.185
- C-O: C[O] + Oc1c[c]ccn1; 4.508
- C-O: COc1c[c]ncc1 + [OH]; 4.995
- C-H: [CH2]Oc1ccnc(O)c1 + [H]; 4.278
- C-H: COc1[c]cnc(O)c1 + [H]; 4.997
- C-H: COc1c[c]nc(O)c1 + [H]; 4.720
- O-H: COc1ccnc([O])c1 + [H]; 4.228
- C-H: COc1[c]c(O)ncc1 + [H]; 4.986

### CP(C)c1ccnc(O)c1

- C-P: [CH3] + C[P]c1ccnc(O)c1; 3.073
- C-P: C[P]C + Oc1c[c]ccn1; 3.695
- C-O: CP(C)c1c[c]ncc1 + [OH]; 4.978
- C-H: [CH2]P(C)c1ccnc(O)c1 + [H]; 4.238
- C-H: CP(C)c1[c]cnc(O)c1 + [H]; 4.935
- C-H: CP(C)c1c[c]nc(O)c1 + [H]; 4.702
- O-H: CP(C)c1ccnc([O])c1 + [H]; 4.202
- C-H: CP(C)c1[c]c(O)ncc1 + [H]; 4.919

### CSc1ccnc(O)c1

- C-S: [CH3] + Oc1cc([S])ccn1; 3.128
- C-S: C[S] + Oc1c[c]ccn1; 3.798
- C-O: CSc1c[c]ncc1 + [OH]; 4.990
- C-H: [CH2]Sc1ccnc(O)c1 + [H]; 4.122
- C-H: CSc1[c]cnc(O)c1 + [H]; 4.978
- C-H: CSc1c[c]nc(O)c1 + [H]; 4.716
- O-H: CSc1ccnc([O])c1 + [H]; 4.224
- C-H: CSc1[c]c(O)ncc1 + [H]; 4.960

### Cc1ccc(-c2ccnc(O)c2)cc1

- C-C: [CH3] + Oc1cc(-c2cc[c]cc2)ccn1; 4.497
- C-C: Cc1cc[c]cc1 + Oc1c[c]ccn1; 5.145
- C-O: Cc1ccc(-c2c[c]ncc2)cc1 + [OH]; 4.991
- C-H: [CH2]c1ccc(-c2ccnc(O)c2)cc1 + [H]; 3.857
- C-H: Cc1[c]cc(-c2ccnc(O)c2)cc1 + [H]; 4.883
- C-H: Cc1c[c]c(-c2ccnc(O)c2)cc1 + [H]; 4.875
- C-H: Cc1ccc(-c2[c]cnc(O)c2)cc1 + [H]; 4.964
- C-H: Cc1ccc(-c2c[c]nc(O)c2)cc1 + [H]; 4.709
- O-H: Cc1ccc(-c2ccnc([O])c2)cc1 + [H]; 4.208
- C-H: Cc1ccc(-c2[c]c(O)ncc2)cc1 + [H]; 4.972

### N#CCc1ccnc(O)c1

- C-C: [C]#N + [CH2]c1ccnc(O)c1; 4.686
- C-C: [CH2]C#N + Oc1c[c]ccn1; 4.113
- C-O: N#CCc1c[c]ncc1 + [OH]; 5.008
- C-H: N#C[CH]c1ccnc(O)c1 + [H]; 3.651
- C-H: N#CCc1[c]cnc(O)c1 + [H]; 5.036
- C-H: N#CCc1c[c]nc(O)c1 + [H]; 4.724
- O-H: N#CCc1ccnc([O])c1 + [H]; 4.248
- C-H: N#CCc1[c]c(O)ncc1 + [H]; 4.987

### NCc1ccnc(O)c1

- C-N: [NH2] + [CH2]c1ccnc(O)c1; 3.229
- C-C: [CH2]N + Oc1c[c]ccn1; 4.148
- C-O: NCc1c[c]ncc1 + [OH]; 4.986
- N-H: [NH]Cc1ccnc(O)c1 + [H]; 4.342
- C-H: N[CH]c1ccnc(O)c1 + [H]; 3.435
- C-H: NCc1[c]cnc(O)c1 + [H]; 4.968
- C-H: NCc1c[c]nc(O)c1 + [H]; 4.708
- O-H: NCc1ccnc([O])c1 + [H]; 4.186
- C-H: NCc1[c]c(O)ncc1 + [H]; 4.975